Bond strengths (computed, gas phase, 298.15 K, from a machine-learned potential, ±0.5 kcal/mol)

CC(=O)NCOc1cccc(N(C)C)c1:

bond,radicals formed,bond dissociation enthalpy (kcal/mol)
C-O,[CH2]NC(C)=O + CN(C)c1cccc([O])c1,63.9
C-N,C[N]c1cccc(OCNC(C)=O)c1 + [CH3],69.9
C-C,[CH3] + CN(C)c1cccc(OCN[C]=O)c1,89.5
C-H,[CH2]N(C)c1cccc(OCNC(C)=O)c1 + [H],90.3
C-N,CC(=O)NCOc1c[c]ccc1 + C[N]C,95.7
C-H,CC(=O)N[CH]Oc1cccc(N(C)C)c1 + [H],96.3
C-N,C[C]=O + CN(C)c1cccc(OC[NH])c1,97.6
C-N,CC([NH])=O + [CH2]Oc1cccc(N(C)C)c1,97.6
C-H,[CH2]C(=O)NCOc1cccc(N(C)C)c1 + [H],98.6
C-O,CC(=O)NC[O] + CN(C)c1c[c]ccc1,103.0
N-H,CC(=O)[N]COc1cccc(N(C)C)c1 + [H],110.1
C-H,CC(=O)NCOc1[c]c(N(C)C)ccc1 + [H],111.9
C-H,CC(=O)NCOc1c[c]cc(N(C)C)c1 + [H],112.1
C-H,CC(=O)NCOc1cc[c]c(N(C)C)c1 + [H],112.2
C-H,CC(=O)NCOc1[c]ccc(N(C)C)c1 + [H],115.5

CCCC(=O)c1cccc(CO)c1:

bond,radicals formed,bond dissociation enthalpy (kcal/mol)
C-O,[CH2]c1cccc(C(=O)CCC)c1 + [OH],81.5
C-H,CCCC(=O)c1cccc([CH]O)c1 + [H],83.1
C-C,[CH2]C + [CH2]C(=O)c1cccc(CO)c1,83.6
C-C,[CH2]CC + O=[C]c1cccc(CO)c1,84.4
C-C,[CH3] + [CH2]CC(=O)c1cccc(CO)c1,89.6
C-H,CC[CH]C(=O)c1cccc(CO)c1 + [H],91.9
C-C,CCC[C]=O + OCc1c[c]ccc1,97.8
C-H,C[CH]CC(=O)c1cccc(CO)c1 + [H],98.7
C-C,CCCC(=O)c1c[c]ccc1 + [CH2]O,99.2
C-H,[CH2]CCC(=O)c1cccc(CO)c1 + [H],101.4
O-H,CCCC(=O)c1cccc(C[O])c1 + [H],105.0
C-H,CCCC(=O)c1[c]ccc(CO)c1 + [H],111.9
C-H,CCCC(=O)c1[c]c(CO)ccc1 + [H],112.4
C-H,CCCC(=O)c1c[c]cc(CO)c1 + [H],112.7
C-H,CCCC(=O)c1cc[c]c(CO)c1 + [H],113.0

CN=C(N)CC(C)(C)C:

bond,radicals formed,bond dissociation enthalpy (kcal/mol)
C-N,[CH3] + CC(C)(C)CC(=[N])N,77.8
C-C,[CH2]C(N)=NC + C[C](C)C,78.8
C-C,CN=C(N)C[C](C)C + [CH3],85.8
C-H,[CH2]N=C(N)CC(C)(C)C + [H],88.0
C-C,CN=[C]N + [CH2]C(C)(C)C,90.0
C-N,CN=[C]CC(C)(C)C + [NH2],94.1
C-H,CN=C(N)[CH]C(C)(C)C + [H],94.6
N-H,CN=C([NH])CC(C)(C)C + [H],97.6
C-H,[CH2]C(C)(C)CC(N)=NC + [H],100.9

C=CC(CCO)OC(C)=O:

bond,radicals formed,bond dissociation enthalpy (kcal/mol)
C-C,C=C[CH]OC(C)=O + [CH2]CO,77.6
C-O,C=C[CH]CCO + CC([O])=O,78.5
C-H,C=C[C](CCO)OC(C)=O + [H],85.6
C-C,[CH2]C(C=C)OC(C)=O + [CH2]O,90.8
C-C,C=CC(CCO)O[C]=O + [CH3],94.9
C-H,C=CC(C[CH]O)OC(C)=O + [H],95.7
C-O,[CH2]CC(C=C)OC(C)=O + [OH],97.6
C-H,[CH2]C(=O)OC(C=C)CCO + [H],98.6
C-H,C=CC([CH]CO)OC(C)=O + [H],100.2
C-C,[CH]=C + CC(=O)O[CH]CCO,101.7
C-O,C=CC([O])CCO + C[C]=O,101.8
O-H,C=CC(CC[O])OC(C)=O + [H],107.8
C-H,C=[C]C(CCO)OC(C)=O + [H],109.9
C-H,[CH]=CC(CCO)OC(C)=O + [H],111.7